Vibrations, computed (gas phase, harmonic)

**CO[C@@]12CC[C@@H](CC(F)(F)F)[C@H]1[C@@H](S)CS2, C10H15F3OS2**

Frequencies (harmonic, cm-1): 30, 56, 84, 87, 93, 121, 145, 162, 180, 211, 228, 275, 286, 311, 326, 346, 375, 389, 442, 491, 522, 526, 544, 555, 597, 652, 662, 716, 730, 749, 812, 848, 870, 884, 904, 942, 956, 965, 990, 1000, 1038, 1082, 1090, 1111, 1126, 1139, 1165, 1180, 1183, 1195, 1219, 1226, 1234, 1252, 1283, 1290, 1301, 1309, 1312, 1319, 1347, 1362, 1378, 1403, 1434, 1472, 1479, 1487, 1492, 1501, 1514, 1520, 2714, 3003, 3021, 3058, 3066, 3072, 3077, 3082, 3089, 3090, 3122, 3136, 3141, 3142, 3145
Zero-point energy: 153.6 kcal/mol
Entropy at 298.15 K (vibrations below 60 cm^-1 counted as 60): 533.8 J/(mol K)
Rotational constants (GHz): 0.698, 0.289, 0.253

**CO[C@@]12CC[C@@H](CCO)C[C@H]1OCSC2, C11H20O3S**

Frequencies (harmonic, cm-1): 30, 53, 85, 116, 136, 153, 173, 184, 229, 256, 268, 274, 310, 322, 331, 353, 370, 416, 444, 449, 496, 524, 572, 612, 640, 724, 738, 775, 788, 820, 861, 889, 916, 936, 958, 983, 1010, 1018, 1038, 1069, 1102, 1103, 1112, 1124, 1134, 1138, 1153, 1162, 1175, 1181, 1197, 1237, 1240, 1248, 1285, 1288, 1299, 1314, 1332, 1345, 1351, 1362, 1372, 1384, 1398, 1403, 1406, 1417, 1423, 1463, 1472, 1479, 1480, 1485, 1498, 1500, 1506, 1521, 1523, 2953, 2995, 3004, 3009, 3014, 3025, 3030, 3034, 3045, 3046, 3052, 3069, 3077, 3088, 3098, 3106, 3109, 3134, 3135, 3840
Zero-point energy: 192.7 kcal/mol
Entropy at 298.15 K (vibrations below 60 cm^-1 counted as 60): 511.5 J/(mol K)
Rotational constants (GHz): 1.151, 0.293, 0.267

**CO[C@@]12CC[C@H](CCO)C[C@@H]1OCSC2, C11H20O3S**

Frequencies (harmonic, cm-1): 34, 54, 110, 113, 138, 150, 176, 179, 230, 245, 268, 274, 306, 330, 342, 359, 384, 424, 443, 452, 504, 510, 545, 580, 602, 723, 753, 778, 797, 829, 869, 888, 925, 938, 984, 986, 993, 1008, 1023, 1057, 1080, 1104, 1112, 1132, 1134, 1143, 1154, 1177, 1180, 1184, 1210, 1225, 1237, 1261, 1282, 1288, 1294, 1299, 1321, 1331, 1344, 1349, 1359, 1388, 1391, 1400, 1406, 1414, 1456, 1465, 1478, 1480, 1490, 1492, 1496, 1504, 1507, 1522, 1534, 3008, 3010, 3014, 3018, 3021, 3030, 3034, 3041, 3047, 3062, 3066, 3067, 3071, 3076, 3082, 3091, 3113, 3131, 3134, 3858
Zero-point energy: 192.8 kcal/mol
Entropy at 298.15 K (vibrations below 60 cm^-1 counted as 60): 509.9 J/(mol K)
Rotational constants (GHz): 0.959, 0.326, 0.288

**CO[C@@]12CC[C@H](CCO)C[C@H]1OCSC2, C11H20O3S**

Frequencies (harmonic, cm-1): 50, 76, 91, 106, 138, 158, 165, 203, 236, 256, 268, 290, 318, 331, 354, 363, 373, 403, 431, 455, 502, 527, 585, 605, 660, 721, 734, 771, 790, 814, 865, 893, 909, 944, 967, 980, 989, 1024, 1039, 1053, 1080, 1094, 1106, 1131, 1134, 1141, 1158, 1164, 1181, 1191, 1196, 1213, 1239, 1266, 1276, 1288, 1299, 1308, 1322, 1332, 1344, 1352, 1373, 1383, 1387, 1395, 1412, 1422, 1455, 1463, 1472, 1480, 1482, 1484, 1498, 1499, 1506, 1522, 1528, 2988, 2998, 3001, 3005, 3016, 3029, 3034, 3040, 3045, 3049, 3067, 3070, 3074, 3082, 3088, 3105, 3121, 3131, 3132, 3852
Zero-point energy: 192.9 kcal/mol
Entropy at 298.15 K (vibrations below 60 cm^-1 counted as 60): 506.5 J/(mol K)
Rotational constants (GHz): 0.858, 0.413, 0.324

**CO[C@@]12CC[C@@H](CO)O[C@@H]1O[C@H](C(C)=O)C2, C11H18O5**

Frequencies (harmonic, cm-1): 39, 58, 76, 84, 126, 131, 162, 174, 202, 217, 252, 260, 311, 332, 358, 375, 388, 407, 438, 452, 479, 516, 538, 570, 578, 623, 666, 749, 765, 844, 871, 888, 909, 936, 956, 976, 990, 1003, 1016, 1048, 1050, 1067, 1088, 1102, 1120, 1144, 1150, 1173, 1185, 1189, 1223, 1230, 1241, 1248, 1264, 1290, 1291, 1318, 1327, 1354, 1361, 1377, 1382, 1394, 1396, 1398, 1408, 1448, 1471, 1480, 1481, 1488, 1501, 1507, 1509, 1519, 1523, 1774, 3016, 3023, 3048, 3053, 3056, 3057, 3064, 3080, 3091, 3092, 3094, 3098, 3106, 3132, 3142, 3142, 3169, 3799
Zero-point energy: 182.3 kcal/mol
Entropy at 298.15 K (vibrations below 60 cm^-1 counted as 60): 520.5 J/(mol K)
Rotational constants (GHz): 0.640, 0.512, 0.390

**CO[C@@]12CC[C@@H](CO)O[C@H]1O[C@@H](C(C)=O)C2, C11H18O5**

Frequencies (harmonic, cm-1): 45, 69, 77, 91, 106, 113, 158, 170, 210, 227, 265, 270, 298, 304, 350, 375, 387, 422, 440, 456, 488, 494, 546, 581, 602, 661, 714, 750, 764, 794, 838, 873, 914, 918, 951, 965, 994, 1009, 1019, 1044, 1061, 1091, 1103, 1115, 1139, 1148, 1156, 1176, 1185, 1187, 1204, 1229, 1244, 1259, 1261, 1291, 1311, 1324, 1342, 1353, 1366, 1372, 1379, 1394, 1402, 1416, 1434, 1446, 1467, 1475, 1479, 1485, 1491, 1505, 1508, 1511, 1518, 1768, 2924, 2979, 3019, 3030, 3045, 3054, 3056, 3058, 3078, 3085, 3096, 3103, 3116, 3130, 3141, 3150, 3168, 3800
Zero-point energy: 182.1 kcal/mol
Entropy at 298.15 K (vibrations below 60 cm^-1 counted as 60): 520.1 J/(mol K)
Rotational constants (GHz): 0.956, 0.394, 0.375